Geometry, computed (isolated molecules, Å, at the energy minimum)

Cc1ccc(C(F)(F)F)o1, C6H5F3O

15
Cc1ccc(C(F)(F)F)o1 C6H5F3O
F 0.8176 -2.9582 0.5345
O -0.3954 -0.3633 0.5724
C 0.2732 -2.3952 -0.5492
F -0.9622 -2.8942 -0.6621
H 1.4093 -0.1331 -2.1453
H -0.7537 2.8627 1.2855
C 0.8289 0.0363 -1.2568
H -0.5063 1.5803 2.4774
F 0.9735 -2.7932 -1.6126
C 0.4738 1.2841 -0.6518
C -0.9163 1.8090 1.4948
C 0.2746 -0.9139 -0.4704
C -0.2638 0.9883 0.4492
H -1.9881 1.6193 1.5236
H 0.7350 2.2711 -0.9890

Rotational constants (GHz): 2.913, 0.874, 0.765

Cc1ccc(N(C)C)o1, C7H11NO

20
Cc1ccc(N(C)C)o1 C7H11NO
H 2.0410 -1.2735 0.4803
H 2.2580 -2.2787 -0.9563
C -0.6085 1.4224 2.8874
C 1.8838 -1.3245 -0.5920
C 0.1690 -1.3518 -2.2995
H 0.6398 -2.2540 -2.6827
H -1.3040 2.2279 3.1097
N 0.4597 -1.2411 -0.8852
H -2.1932 2.3004 0.4736
H -0.8291 0.5829 3.5462
H -0.9057 -1.4302 -2.4473
C -1.1261 0.7095 -0.7236
O 0.0551 -0.0002 1.0383
H 2.4480 -0.5156 -1.0734
H 0.4014 1.7675 3.1099
C -1.4835 1.4927 0.4295
H 0.5415 -0.4905 -2.8702
H -1.5080 0.8008 -1.7236
C -0.7425 1.0373 1.4639
C -0.1968 -0.1815 -0.2850

Rotational constants (GHz): 3.711, 1.121, 0.893